Torsional energies, computed (isolated molecules, the rest relaxed at each angle, atoms numbered as in the SMILES, hydrogens last, ±0.4 kJ/mol):

C=C=CS(C)(=O)=O:

C2-C3-S4-C5 angle (degrees),relative energy (kJ/mol)
0,3.0
15,3.3
30,4.0
45,4.4
60,4.0
75,2.7
90,1.0
105,0.0
120,0.7
135,3.2
150,7.2
165,11.6
180,13.7
195,11.6
210,7.2
225,3.2
240,0.7
255,0.0
270,1.0
285,2.7
300,4.0
315,4.4
330,4.0
345,3.3

N=C/C=C/N:

N1-C2-C3-C4 angle (degrees),relative energy (kJ/mol)
0,14.4
15,13.5
30,13.2
45,15.5
60,20.8
75,27.5
90,32.5
105,32.3
120,24.9
135,15.3
150,7.1
165,1.8
180,0.0
195,1.8
210,7.1
225,15.3
240,24.9
255,32.3
270,32.5
285,27.5
300,20.8
315,15.5
330,13.2
345,13.5

CC(C)(C)CCl:

C1-C2-C5-Cl6 angle (degrees),relative energy (kJ/mol)
0,24.9
15,20.9
30,12.0
45,3.7
60,0.0
75,2.7
90,10.6
105,20.1
120,24.9
135,21.1
150,11.8
165,3.3
180,0.0
195,3.3
210,11.8
225,21.1
240,24.9
255,20.1
270,10.6
285,2.7
300,0.0
315,3.7
330,12.0
345,20.9

C=C(C)C(F)(F)F:

C1-C2-C4-F5 angle (degrees),relative energy (kJ/mol)
0,0.0
15,1.1
30,4.2
45,8.0
60,9.9
75,8.0
90,4.3
105,1.2
120,0.0
135,1.0
150,3.9
165,7.8
180,9.9
195,7.8
210,3.9
225,1.0
240,0.0
255,1.2
270,4.3
285,8.0
300,9.9
315,8.0
330,4.2
345,1.1